Computed conformers of CN(C)c1cccc(NS(=O)(=O)[C@]23OCC[C@H]2CCC[C@@H]3S)c1 (isolated molecules, atoms numbered as in the SMILES, hydrogens last, ±0.4 kJ/mol):

conformer: shape, energy above the lowest (kJ/mol)
1: C1-N2-C4-C5 18°; C7-C8-N9-S10 -129°; C8-N9-S10-O11 -174°; N9-S10-C13-O14 -36°; C20-C21-S22-H46 -46°; S10 on C13 axial; O14 on C13 equatorial; C16 on C17 axial; S22 on C21 equatorial, 0.0
2: C1-N2-C4-C5 -164°; C7-C8-N9-S10 48°; C8-N9-S10-O11 -54°; N9-S10-C13-O14 -85°; C20-C21-S22-H46 -104°; S10 on C13 equatorial; O14 on C13 axial; C16 on C17 equatorial; S22 on C21 axial, 3.3
3: C1-N2-C4-C5 18°; C7-C8-N9-S10 47°; C8-N9-S10-O11 -54°; N9-S10-C13-O14 -82°; C20-C21-S22-H46 54°; S10 on C13 equatorial; O14 on C13 axial; C16 on C17 equatorial; S22 on C21 axial, 5.9
4: C1-N2-C4-C5 -163°; C7-C8-N9-S10 125°; C8-N9-S10-O11 -177°; N9-S10-C13-O14 -50°; C20-C21-S22-H46 -176°, 7.8
5: C1-N2-C4-C5 -18°; C7-C8-N9-S10 35°; C8-N9-S10-O11 149°; N9-S10-C13-O14 32°; C20-C21-S22-H46 160°; S10 on C13 equatorial; O14 on C13 axial; C16 on C17 equatorial; S22 on C21 axial, 12.1